**Heats of reaction, computed (gas phase, 298.15 K, machine-learned potential, ±3 kJ/mol)**

{"reaction": "O=[N+]([O-])c1ccsc1CCC(Br)Oc1ccccc1 + water (O) -> BrC(CCc1cccs1)Oc1ccccc1 + nitric acid (O[N+](=O)[O-])", "type": "reverse of the nitration of the aromatic ring with nitric acid", "reaction_enthalpy_kj_per_mol": 122, "gibbs_energy_of_reaction_kj_per_mol": 113}
{"reaction": "O=[N+]([O-])c1ccc(CCC(Br)Oc2ccccc2)s1 + water (O) -> BrC(CCc1cccs1)Oc1ccccc1 + nitric acid (O[N+](=O)[O-])", "type": "reverse of the nitration of the aromatic ring with nitric acid", "reaction_enthalpy_kj_per_mol": 112, "gibbs_energy_of_reaction_kj_per_mol": 104}
{"reaction": "ClC(Br)(CCc1cccs1)Oc1ccccc1 + hydrogen chloride (Cl) -> BrC(CCc1cccs1)Oc1ccccc1 + chlorine (ClCl)", "type": "reverse of the chlorination of a saturated carbon", "reaction_enthalpy_kj_per_mol": 102, "gibbs_energy_of_reaction_kj_per_mol": 98}
{"reaction": "ClC(CCc1cccs1)Oc1ccccc1 + hydrogen bromide (Br) -> BrC(CCc1cccs1)Oc1ccccc1 + hydrogen chloride (Cl)", "type": "reverse of the exchange of bromine for chlorine", "reaction_enthalpy_kj_per_mol": -6, "gibbs_energy_of_reaction_kj_per_mol": -6}
{"reaction": "Clc1csc(CCC(Br)Oc2ccccc2)c1 + hydrogen chloride (Cl) -> BrC(CCc1cccs1)Oc1ccccc1 + chlorine (ClCl)", "type": "reverse of the chlorination of the aromatic ring", "reaction_enthalpy_kj_per_mol": 114, "gibbs_energy_of_reaction_kj_per_mol": 111}
{"reaction": "NC(CCc1cccs1)Oc1ccccc1 + hydrogen bromide (Br) -> BrC(CCc1cccs1)Oc1ccccc1 + ammonia (N)", "type": "reverse of the exchange of bromine for amino", "reaction_enthalpy_kj_per_mol": -3, "gibbs_energy_of_reaction_kj_per_mol": -5}
{"reaction": "CC(Br)Oc1ccccc1 + 2-ethylthiophene (CCc1cccs1) -> BrC(CCc1cccs1)Oc1ccccc1 + methane (C)", "type": "reverse of the exchange of groups with methane", "reaction_enthalpy_kj_per_mol": -19, "gibbs_energy_of_reaction_kj_per_mol": -5}
{"reaction": "Clc1ccc(CCC(Br)Oc2ccccc2)s1 + hydrogen chloride (Cl) -> BrC(CCc1cccs1)Oc1ccccc1 + chlorine (ClCl)", "type": "reverse of the chlorination of the aromatic ring", "reaction_enthalpy_kj_per_mol": 106, "gibbs_energy_of_reaction_kj_per_mol": 103}
{"reaction": "CS(=O)C=C=CS(C)(=O)=O + water (O) -> CSC=C=CS(C)(=O)=O + hydrogen peroxide (OO)", "type": "reverse of the oxidation of the sulfur atom with hydrogen peroxide", "reaction_enthalpy_kj_per_mol": 206, "gibbs_energy_of_reaction_kj_per_mol": 199}
{"reaction": "CSC=C(Br)C(Br)S(C)(=O)=O -> CSC=C=CS(C)(=O)=O + bromine (BrBr)", "type": "reverse of the addition of bromine to the C=C bond", "reaction_enthalpy_kj_per_mol": 144, "gibbs_energy_of_reaction_kj_per_mol": 96}
{"reaction": "CS(=O)(=O)C=C=CSCCl + hydrogen chloride (Cl) -> CSC=C=CS(C)(=O)=O + chlorine (ClCl)", "type": "reverse of the chlorination of a saturated carbon", "reaction_enthalpy_kj_per_mol": 104, "gibbs_energy_of_reaction_kj_per_mol": 100}
{"reaction": "CSC=CC(Cl)S(C)(=O)=O -> CSC=C=CS(C)(=O)=O + hydrogen chloride (Cl)", "type": "reverse of the addition of hydrogen chloride to the C=C bond", "reaction_enthalpy_kj_per_mol": 94, "gibbs_energy_of_reaction_kj_per_mol": 49}
{"reaction": "CSCC(Br)=CS(C)(=O)=O -> CSC=C=CS(C)(=O)=O + hydrogen bromide (Br)", "type": "reverse of the addition of hydrogen bromide to the C=C bond", "reaction_enthalpy_kj_per_mol": 93, "gibbs_energy_of_reaction_kj_per_mol": 47}
{"reaction": "CSC=C1CC=CCC1S(C)(=O)=O -> CSC=C=CS(C)(=O)=O + 1,3-butadiene (C=CC=C)", "type": "reverse of the Diels-Alder reaction with 1,3-butadiene", "reaction_enthalpy_kj_per_mol": 228, "gibbs_energy_of_reaction_kj_per_mol": 165}
{"reaction": "CSC=CC(O)S(C)(=O)=O -> CSC=C=CS(C)(=O)=O + water (O)", "type": "reverse of the addition of water to the C=C bond", "reaction_enthalpy_kj_per_mol": 96, "gibbs_energy_of_reaction_kj_per_mol": 50}
{"reaction": "CSCC=CS(C)(=O)=O -> CSC=C=CS(C)(=O)=O + hydrogen ([H][H])", "type": "reverse of the hydrogenation of the C=C bond", "reaction_enthalpy_kj_per_mol": 164, "gibbs_energy_of_reaction_kj_per_mol": 127}
{"reaction": "CC(C)C(O)O + CCc1ccc(N)cc1 -> CC(C)C(O)(O)Cc1ccc(N)cc1 + methane (C)", "type": "reverse of the exchange of groups with methane", "reaction_enthalpy_kj_per_mol": -37, "gibbs_energy_of_reaction_kj_per_mol": -23}
{"reaction": "CC(CCl)C(O)(O)Cc1ccc(N)cc1 + hydrogen chloride (Cl) -> CC(C)C(O)(O)Cc1ccc(N)cc1 + chlorine (ClCl)", "type": "reverse of the chlorination of a saturated carbon", "reaction_enthalpy_kj_per_mol": 118, "gibbs_energy_of_reaction_kj_per_mol": 116}
{"reaction": "CC(C)C(O)(O)Cc1ccc(N)c(Cl)c1 + hydrogen chloride (Cl) -> CC(C)C(O)(O)Cc1ccc(N)cc1 + chlorine (ClCl)", "type": "reverse of the chlorination of the aromatic ring", "reaction_enthalpy_kj_per_mol": 128, "gibbs_energy_of_reaction_kj_per_mol": 125}
{"reaction": "CC(C)C(O)(O)Cc1ccc(N)cc1Cl + hydrogen chloride (Cl) -> CC(C)C(O)(O)Cc1ccc(N)cc1 + chlorine (ClCl)", "type": "reverse of the chlorination of the aromatic ring", "reaction_enthalpy_kj_per_mol": 122, "gibbs_energy_of_reaction_kj_per_mol": 119}
{"reaction": "CC(C)C(O)(O)C(Cl)c1ccc(N)cc1 + hydrogen chloride (Cl) -> CC(C)C(O)(O)Cc1ccc(N)cc1 + chlorine (ClCl)", "type": "reverse of the chlorination of a saturated carbon", "reaction_enthalpy_kj_per_mol": 118, "gibbs_energy_of_reaction_kj_per_mol": 114}
{"reaction": "CC(C)C(O)(O)Cc1ccc(N)c([N+](=O)[O-])c1 + water (O) -> CC(C)C(O)(O)Cc1ccc(N)cc1 + nitric acid (O[N+](=O)[O-])", "type": "reverse of the nitration of the aromatic ring with nitric acid", "reaction_enthalpy_kj_per_mol": 136, "gibbs_energy_of_reaction_kj_per_mol": 128}
{"reaction": "CC(C)=C(O)Cc1ccc(N)cc1 + water (O) -> CC(C)C(O)(O)Cc1ccc(N)cc1", "type": "reverse of the loss of water", "reaction_enthalpy_kj_per_mol": -70, "gibbs_energy_of_reaction_kj_per_mol": -18}
{"reaction": "CC(C)C(O)(O)Cc1ccc(N)cc1[N+](=O)[O-] + water (O) -> CC(C)C(O)(O)Cc1ccc(N)cc1 + nitric acid (O[N+](=O)[O-])", "type": "reverse of the nitration of the aromatic ring with nitric acid", "reaction_enthalpy_kj_per_mol": 119, "gibbs_energy_of_reaction_kj_per_mol": 111}
{"reaction": "CSc1cnccc1C(C)Cl + hydrogen chloride (Cl) -> CCc1ccncc1SC + chlorine (ClCl)", "type": "reverse of the chlorination of a saturated carbon", "reaction_enthalpy_kj_per_mol": 123, "gibbs_energy_of_reaction_kj_per_mol": 120}
{"reaction": "CCc1ccncc1S(C)=O + water (O) -> CCc1ccncc1SC + hydrogen peroxide (OO)", "type": "reverse of the oxidation of the sulfur atom with hydrogen peroxide", "reaction_enthalpy_kj_per_mol": 207, "gibbs_energy_of_reaction_kj_per_mol": 200}
{"reaction": "CCc1cc(Cl)ncc1SC + hydrogen chloride (Cl) -> CCc1ccncc1SC + chlorine (ClCl)", "type": "reverse of the chlorination of the aromatic ring", "reaction_enthalpy_kj_per_mol": 129, "gibbs_energy_of_reaction_kj_per_mol": 127}
{"reaction": "ethane (CC) + CSc1cnccc1C -> CCc1ccncc1SC + methane (C)", "type": "reverse of the exchange of groups with methane", "reaction_enthalpy_kj_per_mol": -12, "gibbs_energy_of_reaction_kj_per_mol": -7}
{"reaction": "CCc1ccnc(Cl)c1SC + hydrogen chloride (Cl) -> CCc1ccncc1SC + chlorine (ClCl)", "type": "reverse of the chlorination of the aromatic ring", "reaction_enthalpy_kj_per_mol": 125, "gibbs_energy_of_reaction_kj_per_mol": 122}
{"reaction": "CCc1ccncc1SCCl + hydrogen chloride (Cl) -> CCc1ccncc1SC + chlorine (ClCl)", "type": "reverse of the chlorination of a saturated carbon", "reaction_enthalpy_kj_per_mol": 116, "gibbs_energy_of_reaction_kj_per_mol": 112}
{"reaction": "CCc1cc([N+](=O)[O-])ncc1SC + water (O) -> CCc1ccncc1SC + nitric acid (O[N+](=O)[O-])", "type": "reverse of the nitration of the aromatic ring with nitric acid", "reaction_enthalpy_kj_per_mol": 128, "gibbs_energy_of_reaction_kj_per_mol": 120}
{"reaction": "CCc1ccnc([N+](=O)[O-])c1SC + water (O) -> CCc1ccncc1SC + nitric acid (O[N+](=O)[O-])", "type": "reverse of the nitration of the aromatic ring with nitric acid", "reaction_enthalpy_kj_per_mol": 113, "gibbs_energy_of_reaction_kj_per_mol": 106}
{"reaction": "O=C(Cc1ccc(F)c(Cl)c1)OO[N+](=O)[O-] + hydrogen chloride (Cl) -> O=C(Cc1ccc(F)cc1)OO[N+](=O)[O-] + chlorine (ClCl)", "type": "reverse of the chlorination of the aromatic ring", "reaction_enthalpy_kj_per_mol": 109, "gibbs_energy_of_reaction_kj_per_mol": 106}
{"reaction": "CCc1ccc(F)cc1 + O=COO[N+](=O)[O-] -> O=C(Cc1ccc(F)cc1)OO[N+](=O)[O-] + methane (C)", "type": "reverse of the exchange of groups with methane", "reaction_enthalpy_kj_per_mol": -41, "gibbs_energy_of_reaction_kj_per_mol": -29}
{"reaction": "O=C(OO[N+](=O)[O-])C(Cl)c1ccc(F)cc1 + hydrogen chloride (Cl) -> O=C(Cc1ccc(F)cc1)OO[N+](=O)[O-] + chlorine (ClCl)", "type": "reverse of the chlorination of a saturated carbon", "reaction_enthalpy_kj_per_mol": 100, "gibbs_energy_of_reaction_kj_per_mol": 97}
{"reaction": "O=C(Cc1ccc(F)c([N+](=O)[O-])c1)OO[N+](=O)[O-] + water (O) -> O=C(Cc1ccc(F)cc1)OO[N+](=O)[O-] + nitric acid (O[N+](=O)[O-])", "type": "reverse of the nitration of the aromatic ring with nitric acid", "reaction_enthalpy_kj_per_mol": 93, "gibbs_energy_of_reaction_kj_per_mol": 86}
{"reaction": "O=C(Cc1ccc(F)cc1[N+](=O)[O-])OO[N+](=O)[O-] + water (O) -> O=C(Cc1ccc(F)cc1)OO[N+](=O)[O-] + nitric acid (O[N+](=O)[O-])", "type": "reverse of the nitration of the aromatic ring with nitric acid", "reaction_enthalpy_kj_per_mol": 113, "gibbs_energy_of_reaction_kj_per_mol": 104}
{"reaction": "peroxyacetyl nitrate (CC(=O)OO[N+](=O)[O-]) + Cc1ccc(F)cc1 -> O=C(Cc1ccc(F)cc1)OO[N+](=O)[O-] + methane (C)", "type": "reverse of the exchange of groups with methane", "reaction_enthalpy_kj_per_mol": -5, "gibbs_energy_of_reaction_kj_per_mol": 12}
{"reaction": "O=C(Cc1ccc(F)cc1Cl)OO[N+](=O)[O-] + hydrogen chloride (Cl) -> O=C(Cc1ccc(F)cc1)OO[N+](=O)[O-] + chlorine (ClCl)", "type": "reverse of the chlorination of the aromatic ring", "reaction_enthalpy_kj_per_mol": 121, "gibbs_energy_of_reaction_kj_per_mol": 118}
{"reaction": "CSCC=Cc1cc(O)ccc1Cl + hydrogen chloride (Cl) -> CSCC=Cc1cccc(O)c1 + chlorine (ClCl)", "type": "reverse of the chlorination of the aromatic ring", "reaction_enthalpy_kj_per_mol": 120, "gibbs_energy_of_reaction_kj_per_mol": 117}
{"reaction": "C=Cc1cccc(O)c1 + CCSC -> CSCC=Cc1cccc(O)c1 + methane (C)", "type": "reverse of the exchange of groups with methane", "reaction_enthalpy_kj_per_mol": -27, "gibbs_energy_of_reaction_kj_per_mol": -17}
{"reaction": "CSCCC(Cl)c1cccc(O)c1 -> CSCC=Cc1cccc(O)c1 + hydrogen chloride (Cl)", "type": "reverse of the addition of hydrogen chloride to the C=C bond", "reaction_enthalpy_kj_per_mol": 49, "gibbs_energy_of_reaction_kj_per_mol": 2}
{"reaction": "CSCC1CC=CCC1c1cccc(O)c1 -> CSCC=Cc1cccc(O)c1 + 1,3-butadiene (C=CC=C)", "type": "reverse of the Diels-Alder reaction with 1,3-butadiene", "reaction_enthalpy_kj_per_mol": 153, "gibbs_energy_of_reaction_kj_per_mol": 90}
{"reaction": "CSCCCc1cccc(O)c1 -> CSCC=Cc1cccc(O)c1 + hydrogen ([H][H])", "type": "reverse of the hydrogenation of the C=C bond", "reaction_enthalpy_kj_per_mol": 109, "gibbs_energy_of_reaction_kj_per_mol": 70}
{"reaction": "CSCCC(O)c1cccc(O)c1 -> CSCC=Cc1cccc(O)c1 + water (O)", "type": "reverse of the addition of water to the C=C bond", "reaction_enthalpy_kj_per_mol": 29, "gibbs_energy_of_reaction_kj_per_mol": -19}
{"reaction": "Oc1cccc(C=CCSCCl)c1 + hydrogen chloride (Cl) -> CSCC=Cc1cccc(O)c1 + chlorine (ClCl)", "type": "reverse of the chlorination of a saturated carbon", "reaction_enthalpy_kj_per_mol": 119, "gibbs_energy_of_reaction_kj_per_mol": 114}
{"reaction": "CSCC(Cl)Cc1cccc(O)c1 -> CSCC=Cc1cccc(O)c1 + hydrogen chloride (Cl)", "type": "reverse of the addition of hydrogen chloride to the C=C bond", "reaction_enthalpy_kj_per_mol": 52, "gibbs_energy_of_reaction_kj_per_mol": 5}
{"reaction": "CCc1cc2c(Cl)cc(C)cc2o1 + hydrogen chloride (Cl) -> CCc1cc2ccc(C)cc2o1 + chlorine (ClCl)", "type": "reverse of the chlorination of the aromatic ring", "reaction_enthalpy_kj_per_mol": 126, "gibbs_energy_of_reaction_kj_per_mol": 124}
{"reaction": "ethane (CC) + Cc1ccc2cc(C)oc2c1 -> CCc1cc2ccc(C)cc2o1 + methane (C)", "type": "reverse of the exchange of groups with methane", "reaction_enthalpy_kj_per_mol": -10, "gibbs_energy_of_reaction_kj_per_mol": -7}
{"reaction": "CCc1oc2cc(C)ccc2c1[N+](=O)[O-] + water (O) -> CCc1cc2ccc(C)cc2o1 + nitric acid (O[N+](=O)[O-])", "type": "reverse of the nitration of the aromatic ring with nitric acid", "reaction_enthalpy_kj_per_mol": 122, "gibbs_energy_of_reaction_kj_per_mol": 115}
{"reaction": "CCc1cc2ccc(CCl)cc2o1 + hydrogen chloride (Cl) -> CCc1cc2ccc(C)cc2o1 + chlorine (ClCl)", "type": "reverse of the chlorination of a saturated carbon", "reaction_enthalpy_kj_per_mol": 116, "gibbs_energy_of_reaction_kj_per_mol": 111}
{"reaction": "CCc1cc2cc(Cl)c(C)cc2o1 + hydrogen chloride (Cl) -> CCc1cc2ccc(C)cc2o1 + chlorine (ClCl)", "type": "reverse of the chlorination of the aromatic ring", "reaction_enthalpy_kj_per_mol": 125, "gibbs_energy_of_reaction_kj_per_mol": 120}
{"reaction": "CCc1cc2ccc(C)c([N+](=O)[O-])c2o1 + water (O) -> CCc1cc2ccc(C)cc2o1 + nitric acid (O[N+](=O)[O-])", "type": "reverse of the nitration of the aromatic ring with nitric acid", "reaction_enthalpy_kj_per_mol": 106, "gibbs_energy_of_reaction_kj_per_mol": 98}
{"reaction": "Cc1ccc2cc(CCCl)oc2c1 + hydrogen chloride (Cl) -> CCc1cc2ccc(C)cc2o1 + chlorine (ClCl)", "type": "reverse of the chlorination of a saturated carbon", "reaction_enthalpy_kj_per_mol": 118, "gibbs_energy_of_reaction_kj_per_mol": 116}
{"reaction": "CCCCNC(=O)C(N)SC -> CSC(N)C(=O)NCC1CC1 + hydrogen ([H][H])", "type": "reverse of the opening of the three-membered ring with hydrogen", "reaction_enthalpy_kj_per_mol": 149, "gibbs_energy_of_reaction_kj_per_mol": 120}
{"reaction": "CSC(N)C(=O)NCC(C)C -> CSC(N)C(=O)NCC1CC1 + hydrogen ([H][H])", "type": "reverse of the opening of the three-membered ring with hydrogen", "reaction_enthalpy_kj_per_mol": 162, "gibbs_energy_of_reaction_kj_per_mol": 131}
{"reaction": "NC(SCCl)C(=O)NCC1CC1 + hydrogen chloride (Cl) -> CSC(N)C(=O)NCC1CC1 + chlorine (ClCl)", "type": "reverse of the chlorination of a saturated carbon", "reaction_enthalpy_kj_per_mol": 111, "gibbs_energy_of_reaction_kj_per_mol": 111}
{"reaction": "CSC(C)N + O=CNCC1CC1 -> CSC(N)C(=O)NCC1CC1 + methane (C)", "type": "reverse of the exchange of groups with methane", "reaction_enthalpy_kj_per_mol": -37, "gibbs_energy_of_reaction_kj_per_mol": -23}
{"reaction": "CSC(N)C(=O)O + aminomethylcyclopropane (NCC1CC1) -> CSC(N)C(=O)NCC1CC1 + water (O)", "type": "reverse of the hydrolysis of the C(=O)-N bond", "reaction_enthalpy_kj_per_mol": -37, "gibbs_energy_of_reaction_kj_per_mol": -27}
{"reaction": "CC(=O)NCC1CC1 + CSCN -> CSC(N)C(=O)NCC1CC1 + methane (C)", "type": "reverse of the exchange of groups with methane", "reaction_enthalpy_kj_per_mol": -25, "gibbs_energy_of_reaction_kj_per_mol": -7}
{"reaction": "CSC(N)C(=O)NCC1(Cl)CC1 + hydrogen chloride (Cl) -> CSC(N)C(=O)NCC1CC1 + chlorine (ClCl)", "type": "reverse of the chlorination of a saturated carbon", "reaction_enthalpy_kj_per_mol": 128, "gibbs_energy_of_reaction_kj_per_mol": 126}
{"reaction": "CS(=O)C(N)C(=O)NCC1CC1 + water (O) -> CSC(N)C(=O)NCC1CC1 + hydrogen peroxide (OO)", "type": "reverse of the oxidation of the sulfur atom with hydrogen peroxide", "reaction_enthalpy_kj_per_mol": 237, "gibbs_energy_of_reaction_kj_per_mol": 230}